Effects of one substituent, computed (isolated molecules, 298.15 K, ±0.02 eV)

Bond dissociation enthalpy:

substituent,molecule,product,bond dissociation enthalpy (eV)
benzyl,O=C(O)c1cccnc1Cc1ccccc1,O=C(O)c1cc[c]nc1Cc1ccccc1 + [H],4.650
4-methylphenyl,Cc1ccc(-c2ncccc2C(=O)O)cc1,Cc1ccc(-c2n[c]ccc2C(=O)O)cc1 + [H],4.645
acetyl,CC(=O)c1ncccc1C(=O)O,CC(=O)c1n[c]ccc1C(=O)O + [H],4.680
hydroperoxy,O=C(O)c1cccnc1OO,O=C(O)c1cc[c]nc1OO + [H],4.757
methylthio,CSc1ncccc1C(=O)O,CSc1n[c]ccc1C(=O)O + [H],4.643
ethynyl,C#Cc1ncccc1C(=O)O,C#Cc1n[c]ccc1C(=O)O + [H],4.654
aminomethyl,NCc1ncccc1C(=O)O,NCc1n[c]ccc1C(=O)O + [H],4.676
chloro,O=C(O)c1cccnc1Cl,O=C(O)c1cc[c]nc1Cl + [H],4.693

substituent,molecule,product,bond dissociation enthalpy (eV)
amino,CC(=O)CC(N)CN,CC(=O)CC([NH])CN + [H],4.377
methylthio,CSCC(N)CC(C)=O,CSCC([NH])CC(C)=O + [H],4.415
mercapto,CC(=O)CC(N)CS,CC(=O)CC([NH])CS + [H],4.385
fluoro,CC(=O)CC(N)CF,CC(=O)CC([NH])CF + [H],4.453
methoxy,COCC(N)CC(C)=O,COCC([NH])CC(C)=O + [H],4.372
cyclopropyl,CC(=O)CC(N)CC1CC1,CC(=O)CC([NH])CC1CC1 + [H],4.400
aminomethyl,CC(=O)CC(N)CCN,CC(=O)CC([NH])CCN + [H],4.361
benzyl,CC(=O)CC(N)CCc1ccccc1,CC(=O)CC([NH])CCc1ccccc1 + [H],4.363

Loss of water:

substituent,molecule,product,reaction enthalpy (eV)
chloromethyl,CSC(CO)CCCl,C=C(CCCl)SC + O,0.331
propynyl,CC#CCC(CO)SC,C=C(CC#CC)SC + O,0.404
cyclobutyl,CSC(CO)CC1CCC1,C=C(CC1CCC1)SC + O,0.341
trifluoromethyl,CSC(CO)CC(F)(F)F,C=C(CC(F)(F)F)SC + O,0.404
H,CSC(C)CO,C=C(C)SC + O,0.367
ethyl,CCCC(CO)SC,C=C(CCC)SC + O,0.350